Binding of pairs of molecules (computed, gas phase, best geometry found, against the relaxed molecules far apart, from a machine-learned potential, ±0.004 eV)

pair	energy gained on contact (eV)	closest contact
CCl with NN	0.180	H···N 2.43 Å
[SiH3]CC1CC1 with NC=O	0.189	H···H 2.25 Å